# Calculated isomers (isolated molecules, 298.15 K, ±0.2 kcal/mol)

## C8H14O

isomer: relative enthalpy (kcal/mol)
- CC(=O)[C@H]1CCC[C@H]1C: 1.1
- CC(=O)[C@H]1CCC[C@@H]1C: 0.0

## C11H18S2

- C1C[C@H]2CCSC[C@@]23SCC[C@@H]3C1: 15.8
- C1C[C@H]2CCSC[C@]23SCC[C@H]3C1: 7.2
- C1C[C@H]2CCSC[C@@]23SCC[C@H]3C1: 4.0
- C1C[C@H]2CCSC[C@]23SCC[C@@H]3C1: 0.0